Computed conformers of O=C(Nc1cc[nH]c1)[C@H]1CCNCN1 (gas phase, atoms numbered as in the SMILES, hydrogens last, ±0.1 kcal/mol):

conformer	shape	energy above the lowest (kcal/mol)
1	O1-C2-N3-C4 -1°; C2-N3-C4-C5 6°; O1-C2-C9-C10 81°; C2 on C9 equatorial	0.00
2	O1-C2-N3-C4 -1°; C2-N3-C4-C5 -180°; O1-C2-C9-C10 -166°; C2 on C9 equatorial	0.78
3	O1-C2-N3-C4 0°; C2-N3-C4-C5 179°; O1-C2-C9-C10 70°; hydrogen bond N3-H···N14 2.12 Å	2.26
4	O1-C2-N3-C4 0°; C2-N3-C4-C5 -178°; O1-C2-C9-C10 45°; hydrogen bond N3-H···N14 2.10 Å	2.36
5	O1-C2-N3-C4 2°; C2-N3-C4-C5 178°; O1-C2-C9-C10 34°; hydrogen bond N3-H···N14 2.16 Å	3.30